**Conformers, calculated (isolated molecules, atoms numbered as in the SMILES, hydrogens last, from a machine-learned potential, ±0.4 kJ/mol)**

**Cc1ccc(CN=C=N)cc1**

conformer	shape	ΔE (kJ/mol)
1	C4-C5-C6-N7 -98°; C5-C6-N7-C8 -6°	0.00
2	C4-C5-C6-N7 -109°; C5-C6-N7-C8 -14°	0.26
3	C4-C5-C6-N7 -166°; C5-C6-N7-C8 124°	3.79
4	C4-C5-C6-N7 -133°; C5-C6-N7-C8 106°	3.82

**N#CCCN=C=N**

conformer	shape	ΔE (kJ/mol)
1	C2-C3-C4-N5 62°; C3-C4-N5-C6 -94°	0.00
2	C2-C3-C4-N5 178°; C3-C4-N5-C6 166°	4.68
3	C2-C3-C4-N5 -66°; C3-C4-N5-C6 123°	5.96